## Enthalpies of homolysis, computed (gas phase, 298.15 K, some bonds left out, machine-learned potential, ±1.9 kJ/mol)

### CC(O)CON=O

{"bond": "C-C", "radicals_formed": "methyl radical, [CH3] + O=NOC[CH]O", "enthalpy_of_homolysis_kj_per_mol": 368}
{"bond": "C-O", "radicals_formed": "C[CH]CON=O + hydroxyl radical, [OH]", "enthalpy_of_homolysis_kj_per_mol": 404}
{"bond": "C-C", "radicals_formed": "C[CH]O + [CH2]ON=O", "enthalpy_of_homolysis_kj_per_mol": 358}
{"bond": "C-O", "radicals_formed": "[CH2]C(C)O + [O]N=O", "enthalpy_of_homolysis_kj_per_mol": 257}
{"bond": "N-O", "radicals_formed": "CC(O)C[O] + [N]=O", "enthalpy_of_homolysis_kj_per_mol": 172}
{"bond": "C-H", "radicals_formed": "[CH2]C(O)CON=O + hydrogen atom, [H]", "enthalpy_of_homolysis_kj_per_mol": 430}
{"bond": "C-H", "radicals_formed": "C[C](O)CON=O + hydrogen atom, [H]", "enthalpy_of_homolysis_kj_per_mol": 395}
{"bond": "O-H", "radicals_formed": "CC([O])CON=O + hydrogen atom, [H]", "enthalpy_of_homolysis_kj_per_mol": 452}

### FC1CCCC1Cl

{"bond": "C-F", "radicals_formed": "fluorine atom, [F] + ClC1[CH]CCC1", "enthalpy_of_homolysis_kj_per_mol": 463}
{"bond": "C-Cl", "radicals_formed": "FC1[CH]CCC1 + chlorine atom, [Cl]", "enthalpy_of_homolysis_kj_per_mol": 347}
{"bond": "C-H", "radicals_formed": "F[C]1CCCC1Cl + hydrogen atom, [H]", "enthalpy_of_homolysis_kj_per_mol": 408}
{"bond": "C-H", "radicals_formed": "FC1[CH]CCC1Cl + hydrogen atom, [H]", "enthalpy_of_homolysis_kj_per_mol": 410}
{"bond": "C-H", "radicals_formed": "FC1C[CH]CC1Cl + hydrogen atom, [H]", "enthalpy_of_homolysis_kj_per_mol": 408}
{"bond": "C-H", "radicals_formed": "FC1CC[CH]C1Cl + hydrogen atom, [H]", "enthalpy_of_homolysis_kj_per_mol": 403}
{"bond": "C-H", "radicals_formed": "FC1CCC[C]1Cl + hydrogen atom, [H]", "enthalpy_of_homolysis_kj_per_mol": 400}

### C=Cc1ccc(N)nn1

{"bond": "C-C", "radicals_formed": "vinyl radical, [CH]=C + Nc1cc[c]nn1", "enthalpy_of_homolysis_kj_per_mol": 478}
{"bond": "C-N", "radicals_formed": "C=Cc1cc[c]nn1 + amino radical, [NH2]", "enthalpy_of_homolysis_kj_per_mol": 446}
{"bond": "C-H", "radicals_formed": "[CH]=Cc1ccc(N)nn1 + hydrogen atom, [H]", "enthalpy_of_homolysis_kj_per_mol": 463}
{"bond": "C-H", "radicals_formed": "C=[C]c1ccc(N)nn1 + hydrogen atom, [H]", "enthalpy_of_homolysis_kj_per_mol": 445}
{"bond": "C-H", "radicals_formed": "C=Cc1[c]cc(N)nn1 + hydrogen atom, [H]", "enthalpy_of_homolysis_kj_per_mol": 462}
{"bond": "C-H", "radicals_formed": "C=Cc1c[c]c(N)nn1 + hydrogen atom, [H]", "enthalpy_of_homolysis_kj_per_mol": 463}
{"bond": "N-H", "radicals_formed": "C=Cc1ccc([NH])nn1 + hydrogen atom, [H]", "enthalpy_of_homolysis_kj_per_mol": 394}

### OCCCc1ccco1

{"bond": "C-O", "radicals_formed": "hydroxyl radical, [OH] + [CH2]CCc1ccco1", "enthalpy_of_homolysis_kj_per_mol": 397}
{"bond": "C-C", "radicals_formed": "[CH2]O + [CH2]Cc1ccco1", "enthalpy_of_homolysis_kj_per_mol": 369}
{"bond": "C-C", "radicals_formed": "[CH2]CO + [CH2]c1ccco1", "enthalpy_of_homolysis_kj_per_mol": 316}
{"bond": "C-C", "radicals_formed": "[CH2]CCO + [c]1ccco1", "enthalpy_of_homolysis_kj_per_mol": 474}
{"bond": "O-H", "radicals_formed": "[O]CCCc1ccco1 + hydrogen atom, [H]", "enthalpy_of_homolysis_kj_per_mol": 440}
{"bond": "C-H", "radicals_formed": "O[CH]CCc1ccco1 + hydrogen atom, [H]", "enthalpy_of_homolysis_kj_per_mol": 400}
{"bond": "C-H", "radicals_formed": "OC[CH]Cc1ccco1 + hydrogen atom, [H]", "enthalpy_of_homolysis_kj_per_mol": 419}
{"bond": "C-H", "radicals_formed": "OCC[CH]c1ccco1 + hydrogen atom, [H]", "enthalpy_of_homolysis_kj_per_mol": 359}
{"bond": "C-H", "radicals_formed": "OCCCc1[c]cco1 + hydrogen atom, [H]", "enthalpy_of_homolysis_kj_per_mol": 502}
{"bond": "C-H", "radicals_formed": "OCCCc1c[c]co1 + hydrogen atom, [H]", "enthalpy_of_homolysis_kj_per_mol": 501}
{"bond": "C-H", "radicals_formed": "OCCCc1cc[c]o1 + hydrogen atom, [H]", "enthalpy_of_homolysis_kj_per_mol": 501}